# Enthalpies of isomers (computed, gas phase, 298.15 K)

## C6H13NO3 (±0.2 kcal/mol)

| isomer | relative enthalpy (kcal/mol) |
| --- | --- |
| CCC[C@H](O)[C@H](O)C(N)=O | 0.0 |
| CCC[C@H](O)[C@@H](O)C(N)=O | 0.4 |

## C7H8O2 (±0.19 kcal/mol)

| isomer | relative enthalpy (kcal/mol) |
| --- | --- |
| C#CCC/C=C/C(=O)O | 0.0 |
| C#CCC/C=C\C(=O)O | 1.2 |

## C8H12N4O3S (±0.3 kcal/mol)

| isomer | relative enthalpy (kcal/mol) |
| --- | --- |
| CC[C@](S)(N/C=N/O)NC(=O)c1cnoc1 | 0.0 |
| CC[C@](S)(N/C=N\O)NC(=O)c1cnoc1 | 0.6 |

## C6H5F3O (±0.2 kcal/mol)

| isomer | relative enthalpy (kcal/mol) |
| --- | --- |
| C#CC/C=C/OC(F)(F)F | 0.0 |
| C#CC/C=C\OC(F)(F)F | 0.4 |

## C11H15Cl2FN2O5S2 (±0.3 kcal/mol)

| isomer | relative enthalpy (kcal/mol) |
| --- | --- |
| NS(=O)(=O)COc1ccc(N[C@H](CO)[C@@H]2OC[C@](F)(Cl)[C@H]2Cl)s1 | 0.0 |
| NS(=O)(=O)COc1ccc(N[C@H](CO)[C@H]2OC[C@@](F)(Cl)[C@H]2Cl)s1 | 0.2 |
| NS(=O)(=O)COc1ccc(N[C@H](CO)[C@H]2OC[C@](F)(Cl)[C@@H]2Cl)s1 | 0.3 |
| NS(=O)(=O)COc1ccc(N[C@H](CO)[C@H]2OC[C@](F)(Cl)[C@H]2Cl)s1 | 1.8 |

## C11H12S (±0.2 kcal/mol)

| isomer | relative enthalpy (kcal/mol) |
| --- | --- |
| C=C/C(=C/c1cccs1)C1CC1 | 0.0 |
| C=C/C(=C\c1cccs1)C1CC1 | 0.6 |

## C8H11BrO (±0.5 kcal/mol)

| isomer | relative enthalpy (kcal/mol) |
| --- | --- |
| C=C[C@H]1CCC(=O)[C@H](Br)C1 | 0.0 |
| C=C(C)[C@H]1CC[C@@H](Br)C1=O | 1.0 |
| C=CC[C@H]1CC[C@@H](Br)C1=O | 3.3 |
| CC#CC[C@H](Br)CC(C)=O | 23.2 |

## C10H10N2O2 (±0.6 kcal/mol)

| isomer | relative enthalpy (kcal/mol) |
| --- | --- |
| NCc1c[nH]c2cc(C(=O)O)ccc12 | 0.0 |
| N#C[C@H](CO)NC(=O)c1ccccc1 | 19.6 |
| CC(=O)Oc1cccc(NCC#N)c1 | 24.3 |
| CC(=O)Nc1cccc(OCC#N)c1 | 25.8 |
| OCCc1nccc(-c2ccco2)n1 | 32.2 |